## Calculated conformers (gas phase, atoms numbered as in the SMILES, hydrogens last, ±0.4 kJ/mol)

### O=C[C@@H]1CCCCC[C@@]1(C[C@@H]1CCCSC1)C(F)F

conformer: shape | relative energy (kJ/mol)
1: O1-C2-C3-C4 6°; C8-C9-C10-C11 -161°; C9-C10-C11-C12 -72°; C8-C9-C17-F18 -51°; C10 on C11 equatorial | 0.0
2: O1-C2-C3-C4 3°; C8-C9-C10-C11 178°; C9-C10-C11-C12 -135°; C8-C9-C17-F18 -50°; C10 on C11 equatorial | 1.1
3: O1-C2-C3-C4 119°; C8-C9-C10-C11 159°; C9-C10-C11-C12 -171°; C8-C9-C17-F18 -70°; C10 on C11 equatorial | 3.7
4: O1-C2-C3-C4 124°; C8-C9-C10-C11 36°; C9-C10-C11-C12 -100°; C8-C9-C17-F18 -70°; C10 on C11 equatorial | 3.9
5: O1-C2-C3-C4 117°; C8-C9-C10-C11 172°; C9-C10-C11-C12 -136°; C8-C9-C17-F18 46°; C10 on C11 equatorial | 5.3

### O=C[C@@H]1CCCCC[C@@]1(C[C@H]1CCCSC1)C(F)F

1: O1-C2-C3-C4 -101°; C8-C9-C10-C11 54°; C9-C10-C11-C12 106°; C8-C9-C17-F18 -173°; C10 on C11 equatorial | 0.0
2: O1-C2-C3-C4 -7°; C8-C9-C10-C11 -58°; C9-C10-C11-C12 91°; C8-C9-C17-F18 -174°; C10 on C11 equatorial | 0.4
3: O1-C2-C3-C4 -176°; C8-C9-C10-C11 -173°; C9-C10-C11-C12 166°; C8-C9-C17-F18 -64°; C10 on C11 equatorial | 0.8
4: O1-C2-C3-C4 164°; C8-C9-C10-C11 177°; C9-C10-C11-C12 92°; C8-C9-C17-F18 -58° | 7.1
5: O1-C2-C3-C4 131°; C8-C9-C10-C11 168°; C9-C10-C11-C12 -79°; C8-C9-C17-F18 -69°; C10 on C11 equatorial | 9.5

### O=C[C@@H]1CCCCC[C@]1(C[C@H]1CCCSC1)C(F)F

1: O1-C2-C3-C4 -129°; C8-C9-C10-C11 58°; C9-C10-C11-C12 127°; C8-C9-C17-F18 -79°; C10 on C11 equatorial | 0.0
2: O1-C2-C3-C4 -126°; C8-C9-C10-C11 64°; C9-C10-C11-C12 149°; C8-C9-C17-F18 60°; C10 on C11 axial | 0.6
3: O1-C2-C3-C4 95°; C8-C9-C10-C11 63°; C9-C10-C11-C12 130°; C8-C9-C17-F18 180°; C10 on C11 equatorial | 1.1
4: O1-C2-C3-C4 117°; C8-C9-C10-C11 -22°; C9-C10-C11-C12 168°; C8-C9-C17-F18 -174°; C10 on C11 equatorial | 4.5
5: O1-C2-C3-C4 -19°; C8-C9-C10-C11 -174°; C9-C10-C11-C12 124°; C8-C9-C17-F18 69°; C10 on C11 equatorial | 7.1

### CCc1cccc(/C=C/COC(C)=O)c1

1: C1-C2-C3-C4 87°; C6-C7-C8-C9 -11°; C8-C9-C10-O11 113°; C9-C10-O11-C12 78°; C10-O11-C12-C13 -179° | 0.0
2: C1-C2-C3-C4 89°; C6-C7-C8-C9 5°; C8-C9-C10-O11 115°; C9-C10-O11-C12 79°; C10-O11-C12-C13 -179° | 0.2
3: C1-C2-C3-C4 91°; C6-C7-C8-C9 173°; C8-C9-C10-O11 111°; C9-C10-O11-C12 -84°; C10-O11-C12-C13 175° | 0.9
4: C1-C2-C3-C4 -92°; C6-C7-C8-C9 10°; C8-C9-C10-O11 121°; C9-C10-O11-C12 177°; C10-O11-C12-C13 180° | 1.7

### C=C(C)/C=C\N(C)CCOC

1: C1-C2-C4-C5 41°; C4-C5-N6-C7 16°; C5-N6-C8-C9 77°; N6-C8-C9-O10 64°; C8-C9-O10-C11 -177° | 0.0
2: C1-C2-C4-C5 44°; C4-C5-N6-C7 14°; C5-N6-C8-C9 89°; N6-C8-C9-O10 178°; C8-C9-O10-C11 180° | 3.8
3: C1-C2-C4-C5 43°; C4-C5-N6-C7 15°; C5-N6-C8-C9 76°; N6-C8-C9-O10 59°; C8-C9-O10-C11 73° | 5.7
4: C1-C2-C4-C5 -165°; C4-C5-N6-C7 75°; C5-N6-C8-C9 71°; N6-C8-C9-O10 -178°; C8-C9-O10-C11 -179° | 5.9
5: C1-C2-C4-C5 -43°; C4-C5-N6-C7 -173°; C5-N6-C8-C9 -56°; N6-C8-C9-O10 -174°; C8-C9-O10-C11 -177° | 6.1

### c1cncc(SCNC[C@@]23CCCN[C@@H]2CNCO3)c1

1: C4-C5-S6-C7 98°; C5-S6-C7-N8 -76°; S6-C7-N8-C9 160°; C7-N8-C9-C10 -110°; N8-C9-C10-C11 70°; C9 on C10 equatorial; O19 on C10 axial; C16 on C15 equatorial; C9 on C10 axial; C11 on C10 equatorial; N14 on C15 axial; hydrogen bond N8-H···O19 2.22 Å | 0.0
2: C4-C5-S6-C7 -29°; C5-S6-C7-N8 -157°; S6-C7-N8-C9 64°; C7-N8-C9-C10 166°; N8-C9-C10-C11 -64°; C9 on C10 equatorial; O19 on C10 axial; C16 on C15 equatorial; C9 on C10 axial; C11 on C10 equatorial; N14 on C15 axial | 1.0
3: C4-C5-S6-C7 138°; C5-S6-C7-N8 -49°; S6-C7-N8-C9 -53°; C7-N8-C9-C10 177°; N8-C9-C10-C11 67° | 2.6
4: C4-C5-S6-C7 -35°; C5-S6-C7-N8 -158°; S6-C7-N8-C9 -167°; C7-N8-C9-C10 -101°; N8-C9-C10-C11 67°; C9 on C10 equatorial; O19 on C10 axial; C16 on C15 equatorial; C9 on C10 axial; C11 on C10 equatorial; N14 on C15 axial | 7.3
5: C4-C5-S6-C7 174°; C5-S6-C7-N8 -73°; S6-C7-N8-C9 152°; C7-N8-C9-C10 81°; N8-C9-C10-C11 -85°; C9 on C10 equatorial; O19 on C10 axial; C16 on C15 equatorial; C9 on C10 axial; C11 on C10 equatorial; N14 on C15 axial | 10.4